Calculated effects of one substituent (isolated molecules, 298.15 K, machine-learned potential, ±2 kJ/mol)

**Bond dissociation enthalpy**

substituent	molecule	product	bond dissociation enthalpy (kJ/mol)
4-methylphenyl	Cc1ccc(C2CCC=C2C2CCC2)cc1	Cc1ccc([C]2CCC=C2C2CCC2)cc1 + [H]	333
methylthio	CSC1CCC=C1C1CCC1	CS[C]1CCC=C1C1CCC1 + [H]	344
trimethylsilyl	C[Si](C)(C)C1CCC=C1C1CCC1	C[Si](C)(C)[C]1CCC=C1C1CCC1 + [H]	344
hydroxy	OC1CCC=C1C1CCC1	O[C]1CCC=C1C1CCC1 + [H]	346
carboxymethyl	O=C(O)CC1CCC=C1C1CCC1	O=C(O)C[C]1CCC=C1C1CCC1 + [H]	352
H	C1=C(C2CCC2)CCC1	[CH]1CCC=C1C1CCC1 + [H]	359

**Deprotonation enthalpy**

substituent	molecule	product	deprotonation enthalpy (kJ/mol)
formyl	O=CCC(=O)Nc1cccc(F)c1	O=C[CH-]C(=O)Nc1cccc(F)c1	1366
cyano	N#CCC(=O)Nc1cccc(F)c1	N#C[CH-]C(=O)Nc1cccc(F)c1	1396
methoxycarbonyl	COC(=O)CC(=O)Nc1cccc(F)c1	COC(=O)[CH-]C(=O)Nc1cccc(F)c1	1399
methylthio	CSCC(=O)Nc1cccc(F)c1	CS[CH-]C(=O)Nc1cccc(F)c1	1471
bromo	O=C(CBr)Nc1cccc(F)c1	O=C([CH-]Br)Nc1cccc(F)c1	1483
acetamido	CC(=O)NCC(=O)Nc1cccc(F)c1	CC(=O)N[CH-]C(=O)Nc1cccc(F)c1	1483
chloro	O=C(CCl)Nc1cccc(F)c1	O=C([CH-]Cl)Nc1cccc(F)c1	1489
amino	NCC(=O)Nc1cccc(F)c1	N[CH-]C(=O)Nc1cccc(F)c1	1528

**Proton affinity**

substituent	molecule	product	proton affinity (kJ/mol)
nitro	O=C(O)c1cc([N+](=O)[O-])n[nH]1	O=C(O)c1cc([N+](=O)[O-])[nH+][nH]1	809
acetyl	CC(=O)c1cc(C(=O)O)[nH]n1	CC(=O)c1cc(C(=O)O)[nH][nH+]1	863
H	O=C(O)c1ccn[nH]1	O=C(O)c1cc[nH+][nH]1	870
mercapto	O=C(O)c1cc(S)n[nH]1	O=C(O)c1cc(S)[nH+][nH]1	870
vinyl	C=Cc1cc(C(=O)O)[nH]n1	C=Cc1cc(C(=O)O)[nH][nH+]1	885
ethyl	CCc1cc(C(=O)O)[nH]n1	CCc1cc(C(=O)O)[nH][nH+]1	895
phenyl	O=C(O)c1cc(-c2ccccc2)n[nH]1	O=C(O)c1cc(-c2ccccc2)[nH+][nH]1	895
cyclopropyl	O=C(O)c1cc(C2CC2)n[nH]1	O=C(O)c1cc(C2CC2)[nH+][nH]1	900